Vibrations, calculated (isolated molecules, harmonic)

**CCO[C@]1(Cl)SCC[C@H](NC(=O)Nc2ccc3nncnc3c2)S1, C14H16ClN5O2S2**

Harmonic vibrations (cm^-1): 9, 19, 20, 54, 62, 75, 86, 106, 130, 132, 163, 186, 201, 207, 208, 250, 257, 274, 285, 300, 317, 349, 358, 386, 394, 412, 430, 436, 442, 469, 476, 548, 561, 579, 586, 598, 611, 633, 654, 682, 689, 736, 768, 787, 792, 803, 813, 824, 853, 863, 893, 913, 919, 931, 967, 971, 984, 988, 993, 1032, 1037, 1042, 1083, 1088, 1133, 1140, 1150, 1165, 1191, 1195, 1211, 1224, 1257, 1279, 1290, 1312, 1322, 1327, 1330, 1362, 1389, 1394, 1403, 1429, 1456, 1467, 1470, 1472, 1493, 1497, 1500, 1511, 1523, 1548, 1558, 1609, 1668, 1762, 3042, 3045, 3060, 3066, 3093, 3101, 3114, 3116, 3127, 3136, 3184, 3202, 3210, 3212, 3600, 3629
Zero-point energy: 189.7 kcal/mol
Entropy at 298.15 K (vibrations below 60 cm^-1 counted as 60): 653.5 J/(mol K)
Rotational constants (GHz): 0.287, 0.155, 0.118

**CCO[C@]1(F)C[C@H](/C=N\O)N(CC)C1, C9H17FN2O2**

Harmonic vibrations (cm^-1): 24, 35, 57, 85, 93, 111, 150, 174, 182, 231, 253, 256, 312, 330, 355, 385, 400, 451, 467, 478, 513, 560, 606, 690, 717, 809, 816, 826, 863, 887, 892, 924, 942, 955, 994, 1025, 1080, 1095, 1116, 1133, 1139, 1145, 1182, 1191, 1206, 1232, 1249, 1252, 1277, 1296, 1302, 1313, 1323, 1349, 1365, 1395, 1402, 1408, 1413, 1427, 1439, 1476, 1494, 1500, 1500, 1510, 1511, 1521, 1535, 1713, 2934, 2977, 2986, 3030, 3046, 3052, 3064, 3074, 3084, 3119, 3125, 3129, 3133, 3139, 3153, 3178, 3845
Zero-point energy: 166.4 kcal/mol
Entropy at 298.15 K (vibrations below 60 cm^-1 counted as 60): 516.6 J/(mol K)
Rotational constants (GHz): 0.822, 0.444, 0.332

**CCO[C@]1(F)C[C@@H](/C=N\O)N(CC)C1, C9H17FN2O2**

Harmonic vibrations (cm^-1): 29, 31, 54, 80, 100, 117, 152, 170, 188, 227, 249, 266, 304, 337, 356, 386, 394, 453, 463, 476, 514, 566, 613, 670, 724, 812, 823, 827, 844, 891, 902, 926, 946, 958, 998, 1021, 1077, 1092, 1116, 1133, 1138, 1148, 1179, 1190, 1205, 1235, 1247, 1257, 1290, 1297, 1303, 1315, 1326, 1344, 1358, 1396, 1402, 1406, 1413, 1428, 1438, 1482, 1493, 1498, 1500, 1505, 1511, 1520, 1534, 1714, 2928, 2934, 2967, 3024, 3048, 3052, 3066, 3083, 3092, 3120, 3127, 3131, 3132, 3140, 3161, 3179, 3846
Zero-point energy: 166.4 kcal/mol
Entropy at 298.15 K (vibrations below 60 cm^-1 counted as 60): 516.1 J/(mol K)
Rotational constants (GHz): 0.858, 0.427, 0.333